**Conformers, computed (isolated molecules, atoms numbered as in the SMILES, hydrogens last, ±0.4 kJ/mol)**

NC[C@H](F)CF

| conformer | shape | ΔE (kJ/mol) |
| --- | --- | --- |
| 1 | H7-N1-C2-C3 178°; N1-C2-C3-F4 66°; C2-C3-C5-F6 -169° | 0.00 |
| 2 | H7-N1-C2-C3 63°; N1-C2-C3-F4 -64°; C2-C3-C5-F6 49° | 0.82 |
| 3 | H7-N1-C2-C3 53°; N1-C2-C3-F4 -62°; C2-C3-C5-F6 -66° | 1.99 |
| 4 | H7-N1-C2-C3 70°; N1-C2-C3-F4 59°; C2-C3-C5-F6 -61° | 2.42 |
| 5 | H7-N1-C2-C3 77°; N1-C2-C3-F4 -169°; C2-C3-C5-F6 -169° | 3.14 |

13
NC[C@H](F)CF conformer 1, 0.00 kJ/mol
N 1.460 -0.669 0.384
C 0.525 0.343 0.862
C -0.812 0.176 0.178
F -1.362 -1.038 0.590
C -0.712 0.169 -1.323
F -1.982 0.261 -1.869
H 2.367 -0.540 0.809
H 1.135 -1.587 0.661
H 0.917 1.329 0.613
H 0.351 0.319 1.943
H -1.503 0.959 0.493
H -0.133 1.027 -1.664
H -0.251 -0.749 -1.676

13
NC[C@H](F)CF conformer 2, 0.82 kJ/mol
N -1.920 -0.684 0.067
C -0.613 -0.283 0.574
C 0.215 0.255 -0.566
F 0.432 -0.784 -1.471
C 1.543 0.821 -0.146
F 2.219 -0.058 0.682
H -1.802 -1.432 -0.604
H -2.487 -1.054 0.817
H -0.048 -1.084 1.057
H -0.748 0.517 1.303
H -0.344 1.027 -1.100
H 2.165 1.007 -1.019
H 1.388 1.751 0.404

13
NC[C@H](F)CF conformer 3, 1.99 kJ/mol
N -0.295 2.012 0.605
C -0.344 0.563 0.683
C 0.248 -0.165 -0.503
F -0.481 0.171 -1.644
C 0.176 -1.671 -0.382
F 0.984 -2.067 0.671
H -0.710 2.326 -0.262
H 0.662 2.338 0.611
H -1.387 0.254 0.781
H 0.176 0.233 1.582
H 1.280 0.147 -0.676
H 0.534 -2.147 -1.292
H -0.844 -1.993 -0.174

13
NC[C@H](F)CF conformer 4, 2.42 kJ/mol
N -0.936 -1.314 -0.810
C -1.008 0.106 -0.515
C 0.305 0.780 -0.168
F 1.190 0.621 -1.235
C 1.011 0.202 1.038
F 0.191 0.353 2.144
H -0.728 -1.854 0.018
H -0.212 -1.499 -1.491
H -1.700 0.264 0.311
H -1.419 0.620 -1.384
H 0.148 1.851 -0.028
H 1.945 0.728 1.223
H 1.212 -0.859 0.897

COC(=O)Cc1snc(Cl)c1C(=O)OC

| conformer | shape | ΔE (kJ/mol) |
| --- | --- | --- |
| 1 | C1-O2-C3-O4 -2°; O2-C3-C5-C6 -166°; C3-C5-C6-S7 -118°; C9-C11-C12-O13 -167°; C11-C12-O14-C15 179° | 0.00 |
| 2 | C1-O2-C3-O4 1°; O2-C3-C5-C6 166°; C3-C5-C6-S7 116°; C9-C11-C12-O13 171°; C11-C12-O14-C15 -179° | 0.09 |
| 3 | C1-O2-C3-O4 1°; O2-C3-C5-C6 -159°; C3-C5-C6-S7 -121°; C9-C11-C12-O13 16°; C11-C12-O14-C15 -176° | 3.91 |
| 4 | C1-O2-C3-O4 2°; O2-C3-C5-C6 31°; C3-C5-C6-S7 -114°; C9-C11-C12-O13 -10°; C11-C12-O14-C15 180° | 4.06 |